Computed conformers (isolated molecules, atoms numbered as in the SMILES, hydrogens last, ±0.4 kJ/mol)

**C=C(CO/C=C/C(C)(C)C)C(F)(F)F**

conformer: shape, relative energy (kJ/mol)
- 1: C1-C2-C3-O4 0°; C2-C3-O4-C5 180°; C3-O4-C5-C6 0°; C5-C6-C7-C8 -121°; C1-C2-C11-F12 -120°, 0.00
- 2: C1-C2-C3-O4 -10°; C2-C3-O4-C5 -80°; C3-O4-C5-C6 4°; C5-C6-C7-C8 -121°; C1-C2-C11-F12 -127°, 1.09
- 3: C1-C2-C3-O4 5°; C2-C3-O4-C5 79°; C3-O4-C5-C6 -167°; C5-C6-C7-C8 118°; C1-C2-C11-F12 6°, 5.45
- 4: C1-C2-C3-O4 -112°; C2-C3-O4-C5 -177°; C3-O4-C5-C6 -2°; C5-C6-C7-C8 0°; C1-C2-C11-F12 -7°, 6.24
- 5: C1-C2-C3-O4 135°; C2-C3-O4-C5 -74°; C3-O4-C5-C6 -3°; C5-C6-C7-C8 -121°; C1-C2-C11-F12 12°, 7.68

**C=C(CO/C=C\C(C)(C)C)C(F)(F)F**

- 1: C1-C2-C3-O4 -5°; C2-C3-O4-C5 -79°; C3-O4-C5-C6 172°; C5-C6-C7-C8 -178°; C1-C2-C11-F12 -125°, 0.00
- 2: C1-C2-C3-O4 -1°; C2-C3-O4-C5 178°; C3-O4-C5-C6 162°; C5-C6-C7-C8 -178°; C1-C2-C11-F12 -1°, 2.92
- 3: C1-C2-C3-O4 -7°; C2-C3-O4-C5 -77°; C3-O4-C5-C6 169°; C5-C6-C7-C8 -10°; C1-C2-C11-F12 -5°, 4.20
- 4: C1-C2-C3-O4 1°; C2-C3-O4-C5 180°; C3-O4-C5-C6 -170°; C5-C6-C7-C8 2°; C1-C2-C11-F12 -117°, 5.78
- 5: C1-C2-C3-O4 -121°; C2-C3-O4-C5 71°; C3-O4-C5-C6 -161°; C5-C6-C7-C8 -125°; C1-C2-C11-F12 -134°, 8.20

**C=C(CO/C=C/C(C)(C)C)[C@H]1CO1**

- 1: C1-C2-C3-O4 -103°; C2-C3-O4-C5 -179°; C3-O4-C5-C6 1°; C5-C6-C7-C8 -121°; C1-C2-C11-C12 157°, 0.00
- 2: C1-C2-C3-O4 125°; C2-C3-O4-C5 177°; C3-O4-C5-C6 0°; C5-C6-C7-C8 -1°; C1-C2-C11-C12 -70°, 1.22
- 3: C1-C2-C3-O4 -121°; C2-C3-O4-C5 -177°; C3-O4-C5-C6 -1°; C5-C6-C7-C8 1°; C1-C2-C11-C12 -71°, 2.40
- 4: C1-C2-C3-O4 127°; C2-C3-O4-C5 -66°; C3-O4-C5-C6 155°; C5-C6-C7-C8 -120°; C1-C2-C11-C12 -72°, 3.91
- 5: C1-C2-C3-O4 129°; C2-C3-O4-C5 -64°; C3-O4-C5-C6 164°; C5-C6-C7-C8 3°; C1-C2-C11-C12 -70°, 4.11

**C=C(CO/C=C\C(C)(C)C)[C@H]1CO1**

- 1: C1-C2-C3-O4 126°; C2-C3-O4-C5 173°; C3-O4-C5-C6 -175°; C5-C6-C7-C8 -61°; C1-C2-C11-C12 -71°, 0.00
- 2: C1-C2-C3-O4 -124°; C2-C3-O4-C5 -172°; C3-O4-C5-C6 -176°; C5-C6-C7-C8 -179°; C1-C2-C11-C12 -71°, 2.89
- 3: C1-C2-C3-O4 -130°; C2-C3-O4-C5 66°; C3-O4-C5-C6 -167°; C5-C6-C7-C8 -110°; C1-C2-C11-C12 -72°, 3.87
- 4: C1-C2-C3-O4 -126°; C2-C3-O4-C5 67°; C3-O4-C5-C6 -161°; C5-C6-C7-C8 -9°; C1-C2-C11-C12 -68°, 4.15

**C=C(CO/C=C\C(C)(C)C)N(C)C**

- 1: C1-C2-C3-O4 108°; C2-C3-O4-C5 -70°; C3-O4-C5-C6 -179°; C5-C6-C7-C8 -179°; C1-C2-N11-C12 -7°, 0.00
- 2: C1-C2-C3-O4 100°; C2-C3-O4-C5 177°; C3-O4-C5-C6 178°; C5-C6-C7-C8 179°; C1-C2-N11-C12 -142°, 2.80
- 3: C1-C2-C3-O4 127°; C2-C3-O4-C5 178°; C3-O4-C5-C6 -167°; C5-C6-C7-C8 -106°; C1-C2-N11-C12 4°, 6.40
- 4: C1-C2-C3-O4 -101°; C2-C3-O4-C5 179°; C3-O4-C5-C6 169°; C5-C6-C7-C8 -14°; C1-C2-N11-C12 143°, 6.42
- 5: C1-C2-C3-O4 10°; C2-C3-O4-C5 -179°; C3-O4-C5-C6 163°; C5-C6-C7-C8 -178°; C1-C2-N11-C12 5°, 8.56

**C=C(CO/C=C/C(C)(C)C)c1ccncc1**

- 1: C1-C2-C3-O4 127°; C2-C3-O4-C5 176°; C3-O4-C5-C6 2°; C5-C6-C7-C8 1°; C1-C2-C11-C12 151°, 0.00
- 2: C1-C2-C3-O4 103°; C2-C3-O4-C5 177°; C3-O4-C5-C6 0°; C5-C6-C7-C8 119°; C1-C2-C11-C12 22°, 0.30
- 3: C1-C2-C3-O4 143°; C2-C3-O4-C5 -68°; C3-O4-C5-C6 -5°; C5-C6-C7-C8 121°; C1-C2-C11-C12 -32°, 0.48
- 4: C1-C2-C3-O4 -2°; C2-C3-O4-C5 -180°; C3-O4-C5-C6 2°; C5-C6-C7-C8 -119°; C1-C2-C11-C12 -146°, 0.70
- 5: C1-C2-C3-O4 133°; C2-C3-O4-C5 -61°; C3-O4-C5-C6 153°; C5-C6-C7-C8 -118°; C1-C2-C11-C12 -25°, 4.14